Molecules relaxed and distorted, calculated positions (Å). Atoms in the order of the SMILES, hydrogens last

COC[C@H]1NC(=O)[C@H]1C(N)=O

Relaxed:
Positions:
C1 0.60 2.37 0.50
O2 -0.25 1.32 0.09
C3 -0.78 0.61 1.19
C4 -1.18 -0.76 0.70
N5 -2.00 -0.76 -0.53
C6 -0.99 -1.21 -1.33
O7 -0.85 -1.30 -2.52
C8 -0.10 -1.52 -0.11
C9 1.32 -0.99 -0.12
N10 1.87 -0.94 -1.35
O11 1.90 -0.70 0.91
H12 1.45 1.98 1.06
H13 0.06 3.10 1.11
H14 0.96 2.86 -0.41
H15 -1.64 1.14 1.60
H16 -0.03 0.49 1.97
H17 -1.63 -1.33 1.51
H18 -2.75 -0.14 -0.79
H19 -0.07 -2.58 0.11
H20 2.80 -0.58 -1.43
H21 1.30 -1.07 -2.17

10.32 eV higher:
Positions:
C1 0.64 2.33 0.52
O2 -0.22 1.32 -0.10
C3 -0.76 0.74 1.14
C4 -1.23 -0.78 0.67
N5 -2.10 -0.67 -0.50
C6 -1.00 -1.28 -1.44
O7 -0.82 -1.42 -2.42
C8 -0.17 -1.52 0.03
C9 1.32 -1.00 -0.30
N10 1.74 -0.90 -1.43
O11 1.82 -0.70 0.80
H12 1.34 2.08 1.03
H13 0.13 3.21 1.19
H14 1.02 3.12 -0.38
H15 -1.60 1.13 1.59
H16 0.05 0.37 1.86
H17 -1.82 -1.21 1.71
H18 -2.65 -0.17 -0.89
H19 -0.21 -2.46 0.03
H20 2.87 -0.60 -1.34
H21 1.26 -1.09 -2.11

O=C(CCl)CCl

0.08 eV higher:
Positions:
O1 -0.67 1.81 -0.07
C2 -0.24 0.70 -0.01
C3 -0.66 -0.28 1.08
Cl4 0.78 -1.03 1.82
C5 0.72 0.13 -1.10
Cl6 0.14 -1.41 -1.74
H7 -1.29 -1.08 0.67
H8 -1.21 0.33 1.81
H9 1.66 -0.04 -0.63
H10 0.77 0.87 -1.88

Relaxed:
Positions:
O1 -0.66 1.80 -0.07
C2 -0.24 0.66 -0.02
C3 -0.67 -0.27 1.08
Cl4 0.75 -1.02 1.86
C5 0.72 0.15 -1.08
Cl6 0.13 -1.38 -1.77
H7 -1.29 -1.07 0.69
H8 -1.21 0.29 1.83
H9 1.69 -0.04 -0.65
H10 0.78 0.88 -1.88